Computed geometry and vibrations (isolated molecules, Å, at the energy minimum)

O=S(=O)(NCOc1ccnc2c1CSCC2)[C@@H]1[C@H]2CCSC[C@H]21, C15H20N2O3S3

Frequencies (harmonic, cm-1): 19, 28, 40, 58, 73, 89, 94, 104, 130, 143, 166, 189, 194, 211, 228, 249, 300, 308, 328, 349, 355, 360, 384, 413, 439, 449, 462, 487, 499, 527, 540, 580, 584, 617, 648, 659, 690, 693, 700, 724, 740, 791, 800, 807, 829, 836, 854, 866, 881, 883, 900, 949, 973, 976, 980, 997, 997, 1009, 1026, 1055, 1065, 1079, 1090, 1102, 1111, 1136, 1138, 1152, 1166, 1180, 1201, 1204, 1209, 1212, 1232, 1239, 1248, 1269, 1280, 1288, 1291, 1304, 1317, 1328, 1332, 1365, 1365, 1383, 1386, 1421, 1449, 1454, 1459, 1471, 1476, 1476, 1486, 1494, 1502, 1511, 1519, 1622, 1628, 3039, 3040, 3047, 3050, 3058, 3061, 3061, 3103, 3105, 3114, 3116, 3119, 3130, 3134, 3160, 3174, 3181, 3188, 3226, 3578
Zero-point energy: 907 kJ/mol
Entropy at 298.15 K (vibrations below 60 cm^-1 counted as 60): 633.1 J/(mol K)
Rotational constants (GHz): 0.282, 0.184, 0.147

43
O=S(=O)(NCOc1ccnc2c1CSCC2)[C@@H]1[C@H]2CCSC[C@H]21 C15H20N2O3S3
C -1.298 -1.668 2.164
C -1.107 -0.933 0.845
H -2.333 -1.992 2.290
C 1.709 -3.021 -1.576
C 1.609 -0.554 -1.741
N 0.289 3.119 -0.382
H 0.754 4.015 -0.367
C 1.813 0.703 -1.184
H 0.105 3.106 -2.483
H -2.056 1.307 4.146
H -0.041 -0.852 0.636
C -2.276 1.149 2.016
H -0.076 1.452 1.899
S -0.446 -1.880 -2.966
C 0.224 -3.201 -1.897
H -3.149 1.765 1.841
C -1.006 1.631 1.376
H -3.148 0.027 3.613
H 0.649 0.140 -3.529
H -0.521 1.680 -1.622
O -2.237 3.171 -0.261
C 0.272 2.428 -1.650
S -1.061 3.164 0.556
H 2.289 -3.146 -2.494
H -2.294 0.674 -0.104
H -0.661 -2.550 2.205
C -2.208 0.535 3.393
S -0.860 -0.650 3.590
C 1.975 -1.672 -0.982
O -0.818 4.223 1.482
H -1.542 -1.530 0.041
H 3.103 -0.340 1.751
H 2.027 -3.786 -0.870
C 1.006 -0.786 -3.085
H 2.549 1.762 0.536
H 0.063 -4.149 -2.404
O 1.527 1.825 -1.924
H -0.351 -3.203 -0.971
N 2.491 -1.601 0.245
H 1.731 -1.228 -3.768
C 2.681 -0.378 0.755
C -1.744 0.445 0.798
C 2.368 0.798 0.088

O=S(=O)(NCOc1nccc2nc[nH]c12)c1ncncn1, C10H9N7O3S

Frequencies (harmonic, cm-1): 14, 40, 45, 64, 80, 133, 149, 164, 194, 225, 241, 274, 296, 314, 325, 339, 370, 445, 486, 488, 491, 518, 548, 567, 586, 616, 635, 658, 677, 692, 695, 740, 775, 788, 818, 835, 843, 874, 892, 954, 971, 972, 974, 1004, 1040, 1073, 1080, 1095, 1131, 1145, 1153, 1174, 1196, 1224, 1265, 1269, 1272, 1312, 1322, 1334, 1386, 1411, 1417, 1419, 1438, 1440, 1468, 1476, 1492, 1520, 1526, 1586, 1590, 1624, 1678, 3119, 3194, 3197, 3198, 3202, 3227, 3257, 3547, 3666
Zero-point energy: 562 kJ/mol
Entropy at 298.15 K (vibrations below 60 cm^-1 counted as 60): 545.0 J/(mol K)
Rotational constants (GHz): 0.534, 0.279, 0.235

30
O=S(=O)(NCOc1nccc2nc[nH]c12)c1ncncn1 C10H9N7O3S
H -0.254 -2.657 -0.849
C 0.899 -1.570 -2.188
N -1.477 -0.606 -1.430
H -3.494 -0.855 -1.077
H 0.173 4.272 0.615
C -0.309 3.374 0.266
C -2.671 -0.169 -0.942
C 1.751 0.561 2.344
N 0.482 0.724 2.706
C -0.351 -0.196 2.219
N -0.002 -1.217 1.438
C -0.524 1.420 -0.688
H 2.470 1.274 2.727
S 1.776 -2.618 0.073
H -3.837 1.326 0.068
H -1.398 -0.106 2.476
N -1.580 3.099 0.421
O 3.060 -2.340 -0.463
N 2.225 -0.399 1.544
N 0.389 2.403 -0.394
O 1.486 -3.788 0.825
C 1.292 -1.245 1.139
H 1.364 2.406 -0.632
C -2.868 1.037 -0.308
C -1.740 1.863 -0.175
H 0.157 -1.752 -2.959
H 1.908 -1.648 -2.571
O 0.796 -0.218 -1.725
N 0.706 -2.547 -1.154
C -0.431 0.172 -1.306